One bond to hydrogen stretched or pressed: computed positions (Å) and forces (eV/Å, ±0.009); atoms in the order of the SMILES, hydrogens last

molecule,bond,relaxed length (Å),length (Å),"force on H, away from its neighbour (eV/Å)",energy above the relaxed shape (eV)
O=C(Cc1ccncc1)O/N=C\B(O)O,O14–H23,0.95,1.05,-3.60,0.19

O=C(Cc1ccncc1)O/N=C\B(O)O

atom x y z Fx Fy Fz
O1 2.48 0.52 -1.48 -0.01 0.01 0.00
C2 1.30 0.53 -1.29 0.01 -0.03 -0.01
C3 0.50 1.72 -0.83 -0.01 0.01 -0.01
C4 0.24 1.64 0.65 0.01 0.00 0.00
C5 1.29 1.52 1.56 -0.03 0.00 0.01
C6 1.00 1.47 2.92 0.00 0.01 0.00
N7 -0.24 1.54 3.42 -0.03 0.00 -0.02
C8 -1.23 1.65 2.54 0.02 -0.01 0.06
C9 -1.05 1.70 1.17 -0.01 0.01 -0.05
O10 0.64 -0.66 -1.48 0.02 0.02 0.01
N11 -0.76 -0.60 -1.25 0.02 0.03 0.01
C12 -1.28 -1.76 -1.37 -0.07 -0.05 -0.01
B13 -0.61 -3.16 -1.71 0.07 -0.15 -0.03
O14 -1.47 -4.20 -1.77 1.43 -3.03 -0.76
O15 0.71 -3.34 -1.93 0.07 0.05 0.00
H16 1.12 2.59 -1.05 0.00 0.00 0.00
H17 -0.43 1.79 -1.37 0.00 0.00 0.00
H18 2.31 1.47 1.22 0.02 0.00 -0.01
H19 1.80 1.38 3.64 0.01 0.00 0.00
H20 -2.23 1.70 2.96 0.00 0.00 0.00
H21 -1.91 1.77 0.50 0.02 0.00 0.01
H22 -2.36 -1.73 -1.19 0.02 0.00 0.00
H23 -0.99 -5.10 -2.00 -1.53 3.16 0.79
H24 1.21 -2.52 -1.86 -0.01 -0.03 -0.01